**Reaction enthalpies from bond strengths, calculated (isolated molecules, 298.15 K, bond dissociation enthalpies in kJ/mol, ±2 kJ/mol)**

O=CC(F)CO + S -> O=CS + OCCF
Broken: C-C in O=CC(F)CO 344, S-H in S 380
Formed: C-S in O=CS 309, C-H in OCCF 421
ΔH = 724 - 730 = -6 kJ/mol

Nc1noc(CC=NO)c1Cl + Br -> ON=CCBr + Nc1nocc1Cl
Broken: C-C in Nc1noc(CC=NO)c1Cl 410, Br-H in Br 365
Formed: C-Br in ON=CCBr 230, C-H in Nc1nocc1Cl 500
ΔH = 775 - 730 = 45 kJ/mol

CC(=O)C(O)C=Cc1ccccc1 + F -> CC(=O)C(O)F + C=Cc1ccccc1
Broken: C-C in CC(=O)C(O)C=Cc1ccccc1 346, F-H in F 570
Formed: C-F in CC(=O)C(O)F 416, C-H in C=Cc1ccccc1 464
ΔH = 916 - 880 = 36 kJ/mol